# Enthalpies of isomers, computed (gas phase, 298.15 K, from a machine-learned potential, ±0.009 eV)

## C8H11NO2

isomer: relative enthalpy (eV)
N#C[C@@H]1CCCC[C@H]1C(=O)O: 0.000
N#C[C@@H]1CCCC[C@@H]1C(=O)O: 0.022

## C7H10O2Si

C#CC[C@@H]1COC(=O)[C@H]1[SiH3]: 0.000
C#CC[C@@H]1COC(=O)[C@@H]1[SiH3]: 0.042